Computed conformers (isolated molecules, atoms numbered as in the SMILES, hydrogens last, ±0.4 kJ/mol)

CC(=O)NCNC(=O)OCN(C)C

| conformer | shape | energy above the lowest (kJ/mol) |
| --- | --- | --- |
| 1 | C1-C2-N4-C5 -174°; C2-N4-C5-N6 70°; N4-C5-N6-C7 67°; C5-N6-C7-O8 13°; N6-C7-O9-C10 -179° | 0.00 |
| 2 | C1-C2-N4-C5 175°; C2-N4-C5-N6 -71°; N4-C5-N6-C7 -66°; C5-N6-C7-O8 167°; N6-C7-O9-C10 179° | 5.41 |
| 3 | C1-C2-N4-C5 -175°; C2-N4-C5-N6 71°; N4-C5-N6-C7 69°; C5-N6-C7-O8 13°; N6-C7-O9-C10 -177° | 13.23 |
| 4 | C1-C2-N4-C5 171°; C2-N4-C5-N6 -68°; N4-C5-N6-C7 -68°; C5-N6-C7-O8 -12°; N6-C7-O9-C10 178° | 13.28 |
| 5 | C1-C2-N4-C5 174°; C2-N4-C5-N6 -69°; N4-C5-N6-C7 -70°; C5-N6-C7-O8 -12°; N6-C7-O9-C10 179° | 13.29 |

CC(=O)NCOC(=O)NCBr

| conformer | shape | energy above the lowest (kJ/mol) |
| --- | --- | --- |
| 1 | C1-C2-N4-C5 -173°; C2-N4-C5-O6 90°; N4-C5-O6-C7 69°; C5-O6-C7-O8 0°; O6-C7-N9-C10 167° | 0.00 |
| 2 | C1-C2-N4-C5 174°; C2-N4-C5-O6 -89°; N4-C5-O6-C7 -68°; C5-O6-C7-O8 0°; O6-C7-N9-C10 168° | 1.00 |
| 3 | C1-C2-N4-C5 15°; C2-N4-C5-O6 73°; N4-C5-O6-C7 -179°; C5-O6-C7-O8 -4°; O6-C7-N9-C10 -19° | 19.31 |
| 4 | C1-C2-N4-C5 -15°; C2-N4-C5-O6 -77°; N4-C5-O6-C7 178°; C5-O6-C7-O8 -2°; O6-C7-N9-C10 -17° | 22.19 |

CC(=O)NCOC(=O)NCC1CC1

| conformer | shape | energy above the lowest (kJ/mol) |
| --- | --- | --- |
| 1 | C1-C2-N4-C5 -175°; C2-N4-C5-O6 91°; N4-C5-O6-C7 69°; C5-O6-C7-O8 -1°; O6-C7-N9-C10 174° | 0.00 |
| 2 | C1-C2-N4-C5 175°; C2-N4-C5-O6 -91°; N4-C5-O6-C7 -68°; C5-O6-C7-O8 1°; O6-C7-N9-C10 175° | 1.10 |
| 3 | C1-C2-N4-C5 175°; C2-N4-C5-O6 -81°; N4-C5-O6-C7 -68°; C5-O6-C7-O8 -4°; O6-C7-N9-C10 -17° | 2.65 |
| 4 | C1-C2-N4-C5 177°; C2-N4-C5-O6 -91°; N4-C5-O6-C7 -68°; C5-O6-C7-O8 2°; O6-C7-N9-C10 -177° | 3.19 |
| 5 | C1-C2-N4-C5 173°; C2-N4-C5-O6 -91°; N4-C5-O6-C7 -69°; C5-O6-C7-O8 0°; O6-C7-N9-C10 -179° | 3.59 |

CC(=O)NCOC(=O)NCC=O

| conformer | shape | energy above the lowest (kJ/mol) |
| --- | --- | --- |
| 1 | C1-C2-N4-C5 166°; C2-N4-C5-O6 -75°; N4-C5-O6-C7 -68°; C5-O6-C7-O8 -12°; O6-C7-N9-C10 -25° | 0.00 |
| 2 | C1-C2-N4-C5 173°; C2-N4-C5-O6 -88°; N4-C5-O6-C7 -68°; C5-O6-C7-O8 0°; O6-C7-N9-C10 -1° | 0.68 |
| 3 | C1-C2-N4-C5 177°; C2-N4-C5-O6 -92°; N4-C5-O6-C7 -68°; C5-O6-C7-O8 2°; O6-C7-N9-C10 167° | 0.98 |
| 4 | C1-C2-N4-C5 176°; C2-N4-C5-O6 -93°; N4-C5-O6-C7 -69°; C5-O6-C7-O8 2°; O6-C7-N9-C10 179° | 4.81 |

CC(=O)NCOC(=O)NCN(C)C

| conformer | shape | energy above the lowest (kJ/mol) |
| --- | --- | --- |
| 1 | C1-C2-N4-C5 173°; C2-N4-C5-O6 -91°; N4-C5-O6-C7 -68°; C5-O6-C7-O8 1°; O6-C7-N9-C10 180° | 0.00 |
| 2 | C1-C2-N4-C5 176°; C2-N4-C5-O6 -92°; N4-C5-O6-C7 -68°; C5-O6-C7-O8 2°; O6-C7-N9-C10 -172° | 2.19 |
| 3 | C1-C2-N4-C5 173°; C2-N4-C5-O6 -90°; N4-C5-O6-C7 -69°; C5-O6-C7-O8 2°; O6-C7-N9-C10 14° | 7.90 |
| 4 | C1-C2-N4-C5 -15°; C2-N4-C5-O6 -76°; N4-C5-O6-C7 -72°; C5-O6-C7-O8 -2°; O6-C7-N9-C10 180° | 9.02 |
| 5 | C1-C2-N4-C5 15°; C2-N4-C5-O6 76°; N4-C5-O6-C7 -176°; C5-O6-C7-O8 1°; O6-C7-N9-C10 -178° | 17.50 |

CC(=O)NCOC(=O)NCO

| conformer | shape | energy above the lowest (kJ/mol) |
| --- | --- | --- |
| 1 | C1-C2-N4-C5 -173°; C2-N4-C5-O6 92°; N4-C5-O6-C7 69°; C5-O6-C7-O8 -1°; O6-C7-N9-C10 -171° | 0.00 |
| 2 | C1-C2-N4-C5 174°; C2-N4-C5-O6 -90°; N4-C5-O6-C7 -68°; C5-O6-C7-O8 1°; O6-C7-N9-C10 -171° | 0.57 |
| 3 | C1-C2-N4-C5 172°; C2-N4-C5-O6 -87°; N4-C5-O6-C7 -67°; C5-O6-C7-O8 -2°; O6-C7-N9-C10 10° | 6.71 |
| 4 | C1-C2-N4-C5 173°; C2-N4-C5-O6 -85°; N4-C5-O6-C7 176°; C5-O6-C7-O8 4°; O6-C7-N9-C10 171° | 13.34 |
| 5 | C1-C2-N4-C5 -13°; C2-N4-C5-O6 -76°; N4-C5-O6-C7 -179°; C5-O6-C7-O8 0°; O6-C7-N9-C10 -171° | 17.13 |